# Isomers, calculated (gas phase, 298.15 K)

## C14H22FNO2S (±0.3 kcal/mol)

isomer,enthalpy above the lowest of these (kcal/mol)
CC[C@]1(CC(=O)[C@@H]2CCNC2)CCC[C@@](F)(C=O)S1,0.9
CC[C@]1(CC(=O)[C@@H]2CCNC2)CCC[C@](F)(C=O)S1,0.8
CC[C@]1(CC(=O)[C@H]2CCNC2)CCC[C@@](F)(C=O)S1,0.0

## C6H13BrOS (±0.19 kcal/mol)

isomer,enthalpy above the lowest of these (kcal/mol)
CCCC[C@H](Br)[S@](C)=O,0.5
CCCC[C@H](Br)[S@@](C)=O,0.0

## C4H8BrNO2S (±0.4 kcal/mol)

isomer,enthalpy above the lowest of these (kcal/mol)
C[S@](=O)COC(=N)CBr,38.1
CS(=O)(=O)C/C=N/CBr,30.1
CS[C@H](N)C(=O)OCBr,10.8
CSCOC(=O)[C@H](N)Br,6.7
CSCOC(=O)NCBr,0.0

## C16H28OS (±0.8 kcal/mol)

isomer,enthalpy above the lowest of these (kcal/mol)
CO[C@]12CCC[C@H]1CCS[C@@H]1[C@@H](C(C)(C)C)C[C@H]12,21.2
C1CC[C@H]2COC[C@H]3SCCCC[C@H]3C[C@@H]2CC1,18.2
O[C@H](C1CCCCC1)[C@@]12CCCSC[C@@H]1CCC2,1.5
C(C[C@H]1CC[C@H]2CCCC[C@H]2C1)C[C@@H]1CSCO1,0.0

## C14H14 (±0.2 kcal/mol)

isomer,enthalpy above the lowest of these (kcal/mol)
C#CCc1cccc(/C=C\C2CC2)c1,0.7
C#CCc1cccc(/C=C/C2CC2)c1,0.0

## C9H12N2O (±0.5 kcal/mol)

isomer,enthalpy above the lowest of these (kcal/mol)
C#C/C=C\N[C@H](C=C)NC(C)=O,48.3
NC[C@H](Cc1ccccc1)N=O,47.6
CC(=O)c1ncccc1N(C)C,10.9
CC(C)(C)c1ccnc(C=O)n1,0.0

## C2H7FSi (±0.2 kcal/mol)

isomer,enthalpy above the lowest of these (kcal/mol)
C[C@H](F)[SiH3],54.2
FCC[SiH3],50.7
C[SiH2]CF,47.3
CC[SiH2]F,0.0

## C10H8BrF (±0.2 kcal/mol)

isomer,enthalpy above the lowest of these (kcal/mol)
C=C(/C=C\Br)c1ccc(F)cc1,1.8
C=C(/C=C/Br)c1ccc(F)cc1,0.0